## Enthalpies of homolysis (computed, gas phase, 298.15 K, ±0.02 eV)

### C[Si](C)(C)C1C=CC=CC=C1

| bond | radicals formed | enthalpy of homolysis (eV) |
| --- | --- | --- |
| C-Si | C[Si](C)C + [CH]1C=CC=CC=C1 | 2.730 |
| C-H | C[Si](C)(C)[C]1C=CC=CC=C1 + [H] | 3.181 |
| C-Si | [CH3] + C[Si](C)C1C=CC=CC=C1 | 4.018 |
| C-H | [CH2][Si](C)(C)C1C=CC=CC=C1 + [H] | 4.393 |
| C-H | C[Si](C)(C)C1C=[C]C=CC=C1 + [H] | 4.615 |
| C-H | C[Si](C)(C)C1[C]=CC=CC=C1 + [H] | 4.618 |
| C-H | C[Si](C)(C)C1C=C[C]=CC=C1 + [H] | 4.676 |

### ClC1C=CC=CC=C1

| bond | radicals formed | enthalpy of homolysis (eV) |
| --- | --- | --- |
| C-Cl | [Cl] + [CH]1C=CC=CC=C1 | 2.505 |
| C-H | Cl[C]1C=CC=CC=C1 + [H] | 3.160 |
| C-H | ClC1C=[C]C=CC=C1 + [H] | 4.664 |
| C-H | ClC1C=C[C]=CC=C1 + [H] | 4.729 |
| C-H | ClC1[C]=CC=CC=C1 + [H] | 4.738 |

### Clc1ccc(C2C=CC=CC=C2)cc1

| bond | radicals formed | enthalpy of homolysis (eV) |
| --- | --- | --- |
| C-H | Clc1ccc([C]2C=CC=CC=C2)cc1 + [H] | 2.932 |
| C-C | Clc1cc[c]cc1 + [CH]1C=CC=CC=C1 | 3.190 |
| C-Cl | [Cl] + [c]1ccc(C2C=CC=CC=C2)cc1 | 4.215 |
| C-H | Clc1ccc(C2C=[C]C=CC=C2)cc1 + [H] | 4.542 |
| C-H | Clc1ccc(C2[C]=CC=CC=C2)cc1 + [H] | 4.656 |
| C-H | Clc1ccc(C2C=C[C]=CC=C2)cc1 + [H] | 4.729 |
| C-H | Clc1c[c]c(C2C=CC=CC=C2)cc1 + [H] | 4.837 |
| C-H | Clc1[c]cc(C2C=CC=CC=C2)cc1 + [H] | 4.948 |

### FC(F)(F)C1C=CC=CC=C1

| bond | radicals formed | enthalpy of homolysis (eV) |
| --- | --- | --- |
| C-C | F[C](F)F + [CH]1C=CC=CC=C1 | 3.231 |
| C-H | FC(F)(F)[C]1C=CC=CC=C1 + [H] | 3.326 |
| C-H | FC(F)(F)C1C=[C]C=CC=C1 + [H] | 4.683 |
| C-H | FC(F)(F)C1C=C[C]=CC=C1 + [H] | 4.705 |
| C-H | FC(F)(F)C1[C]=CC=CC=C1 + [H] | 4.820 |
| C-F | [F] + F[C](F)C1C=CC=CC=C1 | 5.555 |